Bond dissociation enthalpy by substituent (calculated, isolated molecules, 298.15 K, machine-learned potential, ±0.5 kcal/mol)

substituent,molecule,product,bond dissociation enthalpy (kcal/mol)
bromo,NC(CO)CBr,N[CH]CBr + [CH2]O,76.3
nitro,NC(CO)C[N+](=O)[O-],N[CH]C[N+](=O)[O-] + [CH2]O,78.7
chloro,NC(CO)CCl,N[CH]CCl + [CH2]O,79.4
trifluoromethyl,NC(CO)CC(F)(F)F,N[CH]CC(F)(F)F + [CH2]O,81.1
acetamido,CC(=O)NCC(N)CO,CC(=O)NC[CH]N + [CH2]O,81.8
4-fluorophenyl,NC(CO)Cc1ccc(F)cc1,N[CH]Cc1ccc(F)cc1 + [CH2]O,82.0
H,CC(N)CO,C[CH]N + [CH2]O,82.2
methoxy,COCC(N)CO,COC[CH]N + [CH2]O,82.2
ethyl,CCCC(N)CO,CCC[CH]N + [CH2]O,82.3
hydroxymethyl,NC(CO)CCO,N[CH]CCO + [CH2]O,82.4